Computed proton affinities (gas phase, 298.15 K, from a machine-learned potential, ±2 kJ/mol)

COC(=O)CC(N)C(=O)NCC(=O)O

ion formed: atom | proton affinity (kJ/mol)
COC(=O)CC([NH3+])C(=O)NCC(=O)O: N | 949
COC(=O)CC(N)C(=[OH+])NCC(=O)O: O | 948

C#Cc1cc(Br)ccc1OC(C)=O

C#Cc1cc(Br)ccc1OC(C)=[OH+]: O | 828

OCc1ccnnn1

OCc1ccn[nH+]n1: N | 895
OCc1ccnn[nH+]1: N | 893
OCc1cc[nH+]nn1: N | 885

CC#CC=CC=NC(C)C

CC#CC=CC=[NH+]C(C)C: N | 974

COc1cccc2cc[nH]c12

C[OH+]c1cccc2cc[nH]c12: O | 785

CS(=O)(=O)NCO

CS(=O)(=[OH+])NCO: O | 806
CS(=O)(=O)NC[OH2+]: O | 795

CN=C(CC#N)CC(F)F

C[NH+]=C(CC#N)CC(F)F: N | 911
CN=C(CC#[NH+])CC(F)F: N | 815

CC(=O)C1COC(Br)C1

CC(=[OH+])C1COC(Br)C1: O | 830